# Conformers (calculated, isolated molecules, atoms numbered as in the SMILES, hydrogens last, from a machine-learned potential, ±0.4 kJ/mol)

## CN(C)[C@@]1(N(CC=O)c2nccnn2)CCC[C@H](P(C)C)[C@@H]1C=O

| conformer | shape | ΔE (kJ/mol) |
| --- | --- | --- |
| 1 | C1-N2-C4-N5 69°; N2-C4-N5-C6 92°; C4-N5-C6-C7 99°; N5-C6-C7-O8 -8°; C4-N5-C9-N10 -170°; N2 on C4 axial; N5 on C4 equatorial; P19 on C18 equatorial; C23 on C22 axial | 0.00 |
| 2 | C1-N2-C4-N5 72°; N2-C4-N5-C6 94°; C4-N5-C6-C7 90°; N5-C6-C7-O8 -154°; C4-N5-C9-N10 20°; N2 on C4 axial; N5 on C4 equatorial; P19 on C18 equatorial; C23 on C22 axial | 1.96 |
| 3 | C1-N2-C4-N5 -142°; N2-C4-N5-C6 67°; C4-N5-C6-C7 99°; N5-C6-C7-O8 -165°; C4-N5-C9-N10 -170°; N2 on C4 axial; N5 on C4 equatorial; P19 on C18 equatorial; C23 on C22 axial | 6.16 |
| 4 | C1-N2-C4-N5 80°; N2-C4-N5-C6 96°; C4-N5-C6-C7 99°; N5-C6-C7-O8 -19°; C4-N5-C9-N10 -162°; N2 on C4 axial; N5 on C4 equatorial; P19 on C18 equatorial; C23 on C22 axial | 6.49 |
| 5 | C1-N2-C4-N5 -53°; N2-C4-N5-C6 116°; C4-N5-C6-C7 -92°; N5-C6-C7-O8 133°; C4-N5-C9-N10 173°; N2 on C4 axial; N5 on C4 equatorial; P19 on C18 equatorial; C23 on C22 axial | 14.13 |

## CN(C)[C@@]1(N(CC=O)c2nccnn2)CCC[C@H](P(C)C)[C@H]1C=O

| conformer | shape | ΔE (kJ/mol) |
| --- | --- | --- |
| 1 | C1-N2-C4-N5 55°; N2-C4-N5-C6 87°; C4-N5-C6-C7 -123°; N5-C6-C7-O8 21°; C4-N5-C9-N10 16° | 0.00 |
| 2 | C1-N2-C4-N5 149°; N2-C4-N5-C6 -19°; C4-N5-C6-C7 121°; N5-C6-C7-O8 -22°; C4-N5-C9-N10 178°; N2 on C4 axial; N5 on C4 equatorial; P19 on C18 equatorial; C23 on C22 equatorial | 2.90 |
| 3 | C1-N2-C4-N5 -90°; N2-C4-N5-C6 33°; C4-N5-C6-C7 -94°; N5-C6-C7-O8 142°; C4-N5-C9-N10 -12°; N2 on C4 axial; N5 on C4 equatorial; P19 on C18 equatorial; C23 on C22 equatorial | 8.34 |
| 4 | C1-N2-C4-N5 174°; N2-C4-N5-C6 -29°; C4-N5-C6-C7 -110°; N5-C6-C7-O8 16°; C4-N5-C9-N10 8° | 8.41 |
| 5 | C1-N2-C4-N5 78°; N2-C4-N5-C6 4°; C4-N5-C6-C7 -125°; N5-C6-C7-O8 25°; C4-N5-C9-N10 12°; N2 on C4 axial; N5 on C4 equatorial; P19 on C18 equatorial; C23 on C22 equatorial | 14.88 |

## NS(=O)(=O)CNc1ccsn1

| conformer | shape | ΔE (kJ/mol) |
| --- | --- | --- |
| 1 | H12-N1-S2-O3 -177°; N1-S2-C5-N6 -66°; S2-C5-N6-C7 87°; C5-N6-C7-C8 -171° | 0.00 |
| 2 | H12-N1-S2-O3 13°; N1-S2-C5-N6 -63°; S2-C5-N6-C7 93°; C5-N6-C7-C8 -162° | 4.27 |
| 3 | H12-N1-S2-O3 -11°; N1-S2-C5-N6 -62°; S2-C5-N6-C7 81°; C5-N6-C7-C8 46° | 9.07 |
| 4 | H12-N1-S2-O3 -5°; N1-S2-C5-N6 -55°; S2-C5-N6-C7 -72°; C5-N6-C7-C8 -33° | 9.76 |